Enthalpies of homolysis of CC(=O)NCSc1cccc([Si](C)(C)C)c1C(C)C, computed (isolated molecules, 298.15 K, some bonds left out, ±0.03 eV)

bond: radicals formed | enthalpy of homolysis (eV)
C-S: [CH2]NC(C)=O + CC(C)c1c([S])cccc1[Si](C)(C)C | 2.680
C-C: C[CH]c1c(SCNC(C)=O)cccc1[Si](C)(C)C + methyl radical, [CH3] | 3.331
C-S: CC(=O)NC[S] + CC(C)c1[c]cccc1[Si](C)(C)C | 3.648
C-N: CC([NH])=O + [CH2]Sc1cccc([Si](C)(C)C)c1C(C)C | 3.875
C-C: methyl radical, [CH3] + CC(C)c1c(SCN[C]=O)cccc1[Si](C)(C)C | 3.879
C-H: CC(=O)N[CH]Sc1cccc([Si](C)(C)C)c1C(C)C + hydrogen atom, [H] | 3.916
C-Si: CC(=O)NCSc1cccc([Si](C)C)c1C(C)C + methyl radical, [CH3] | 3.926
C-H: C[C](C)c1c(SCNC(C)=O)cccc1[Si](C)(C)C + hydrogen atom, [H] | 3.955
C-C: CC(=O)NCSc1[c]c([Si](C)(C)C)ccc1 + isopropyl radical, C[CH]C | 4.043
C-N: acetyl radical, C[C]=O + CC(C)c1c(SC[NH])cccc1[Si](C)(C)C | 4.202
C-H: [CH2]C(=O)NCSc1cccc([Si](C)(C)C)c1C(C)C + hydrogen atom, [H] | 4.272
C-H: [CH2]C(C)c1c(SCNC(C)=O)cccc1[Si](C)(C)C + hydrogen atom, [H] | 4.329
C-H: [CH2][Si](C)(C)c1cccc(SCNC(C)=O)c1C(C)C + hydrogen atom, [H] | 4.366
N-H: CC(=O)[N]CSc1cccc([Si](C)(C)C)c1C(C)C + hydrogen atom, [H] | 4.665
C-H: CC(=O)NCSc1cc[c]c([Si](C)(C)C)c1C(C)C + hydrogen atom, [H] | 4.770
C-H: CC(=O)NCSc1[c]ccc([Si](C)(C)C)c1C(C)C + hydrogen atom, [H] | 4.844
C-H: CC(=O)NCSc1c[c]cc([Si](C)(C)C)c1C(C)C + hydrogen atom, [H] | 4.862